A relaxed molecule: calculated positions (Å); atoms in no particular order

atom	x (Å)	y (Å)	z (Å)
C1	0.661	-1.009	-2.344
H2	-2.279	0.923	1.917
O3	0.763	1.752	2.143
C4	-0.582	-0.399	-2.930
C5	-0.527	0.301	-0.441
H6	1.508	-0.363	-2.167
H7	0.081	1.130	-0.807
H8	1.879	-0.842	1.808
H9	1.598	-1.456	0.177
H10	-1.522	0.237	3.344
H11	-1.542	2.002	3.137
C12	0.047	-0.161	0.909
C13	-1.456	1.051	2.620
H14	-1.116	-1.671	-1.211
C15	-0.130	0.957	1.916
H16	-0.563	0.657	-3.155
C17	1.513	-0.576	0.810
H18	-1.172	-0.997	-3.606
C19	-0.549	-0.789	-1.480
H20	2.235	1.192	0.801
H21	0.904	-2.021	-2.630
H22	-0.537	-1.022	1.254
H23	-1.540	0.684	-0.295
O24	2.327	0.421	0.230

Bonds of each atom but hydrogen, with their lengths:
C1: C4 1.504, H6 1.080, C19 1.503, H21 1.079
O3: C15 1.217
C4: C1 1.504, H16 1.080, H18 1.078, C19 1.502
C5: H7 1.091, C12 1.538, C19 1.506, H23 1.093
C12: C5 1.538, C15 1.515, C17 1.527, H22 1.096
C13: H2 1.090, H10 1.091, H11 1.086, C15 1.504
C15: O3 1.217, C12 1.515, C13 1.504
C17: H8 1.096, H9 1.087, C12 1.527, O24 1.412
C19: C1 1.503, C4 1.502, C5 1.506, H14 1.082
O24: C17 1.412, H20 0.964

Double bond: O3=C15

SMILES: CC(=O)[C@H](CO)CC1CC1

Atoms in the order of the SMILES: C13, C15, O3, C12, C17, O24, C5, C19, C4, C1